Computed bonds broken and formed (isolated molecules, 298.15 K, bond dissociation enthalpies in kcal/mol, ±0.5 kcal/mol)

COc1nnn(CO)n1 + N → CN + OCn1nnc(O)n1
Broken: C-O in COc1nnn(CO)n1 70.5, N-H in N 107.2
Formed: C-N in CN 84.2, O-H in OCn1nnc(O)n1 93.1
ΔH = 177.7 - 177.3 = 0.4 kcal/mol

COc1nnsn1 + ClCl → ClCOc1nnsn1 + Cl
Broken: C-H in COc1nnsn1 99.9, Cl-Cl in ClCl 57.8
Formed: C-Cl in ClCOc1nnsn1 82.3, H-Cl in Cl 103.0
ΔH = 157.7 - 185.3 = -27.6 kcal/mol

COc1noc(Br)n1 + O → COO + Brc1ncno1
Broken: O-C in COc1noc(Br)n1 112.0, O-H in O 118.6
Formed: O-O in COO 44.1, C-H in Brc1ncno1 119.1
ΔH = 230.6 - 163.2 = 67.4 kcal/mol

COc1noc(CO)n1 + ClCl → Cl + OCc1nc(OCCl)no1
Broken: H-C in COc1noc(CO)n1 100.4, Cl-Cl in ClCl 57.8
Formed: H-Cl in Cl 103.0, C-Cl in OCc1nc(OCCl)no1 82.5
ΔH = 158.2 - 185.5 = -27.3 kcal/mol